Geometry, calculated (isolated molecules, Å, at the energy minimum)

C=C(C)COC(=O)OCC(F)(F)F, C7H9F3O3

22
C=C(C)COC(=O)OCC(F)(F)F
H 1.0659 2.0235 0.4172
C 0.1858 1.6227 -0.0800
O 0.5042 -0.0403 1.9616
H -1.0542 0.6742 -2.4517
H 1.0249 -2.1458 2.5192
F -1.5294 -2.5686 2.0144
H -2.1139 1.8203 -1.6506
C -1.1869 1.7303 -2.2195
H 1.6084 3.5578 -1.2346
C 0.5069 -0.4828 0.8461
C 0.7878 -2.6729 1.5994
F -0.8384 -4.1331 0.7103
H -1.2950 2.2821 -3.1501
C -0.5208 -3.4074 1.7823
H 1.5578 -3.3981 1.3542
C 0.7747 3.2239 -1.8366
H 0.6119 3.7193 -2.7834
O 0.6763 -1.7766 0.5102
F -0.4217 -4.2383 2.8245
H -0.6796 1.7667 0.5677
O 0.3624 0.2007 -0.2778
C -0.0271 2.2424 -1.4227

Rotational constants (GHz): 2.062, 0.312, 0.296

C=C(C)COC(=O)OCC1CC1, C9H14O3

26
C=C(C)COC(=O)OCC1CC1
H 2.3913 2.9707 -2.8374
O 0.6642 1.3005 0.4479
O -0.6892 -0.3244 0.8436
O -0.6968 0.5879 -1.2192
C 1.2987 2.2321 -0.4517
C -0.2762 0.5289 -0.0921
C -2.5554 -1.3576 2.8156
H -2.5838 -0.6039 0.0794
C 2.9903 2.1949 -2.3834
H -1.7643 -0.7060 3.1846
C -2.1111 -2.0703 1.5755
H 4.0532 2.2929 -2.5381
H -1.7353 -3.8777 0.5586
C 2.4023 0.8144 -2.3142
H 1.4089 0.6701 -2.7095
H 3.2932 1.3526 -0.3613
H -1.3875 -1.8024 -0.4327
H -3.4208 -0.7263 2.6059
C 2.5250 1.6406 -1.0653
C -1.7395 -1.2110 0.4097
H -2.8225 -2.0642 3.5976
H -2.3751 -4.0363 2.2862
H 3.0726 -0.0237 -2.4251
C -2.0695 -3.3987 1.4685
H 0.5854 2.5304 -1.2181
H 1.5419 3.0866 0.1750

Rotational constants (GHz): 2.606, 0.368, 0.350

C=C(C)COC(=O)OCCF, C7H11FO3

22
C=C(C)COC(=O)OCCF
H -0.6790 3.6389 1.6157
C 0.1682 -0.8488 0.6031
H 1.3125 1.3703 0.0030
O -0.6008 -1.8915 0.2850
C -0.4403 2.5962 -0.2005
F 0.4209 -4.0271 -1.3946
C -0.1054 -3.1552 0.7406
H 1.3781 -4.6114 0.2740
C 0.9632 -3.7029 -0.1630
C 0.3109 1.4653 0.4247
H 1.7574 -2.9767 -0.3198
H 0.2876 -3.0550 1.7507
H 0.3972 1.5840 1.5023
H 0.2951 2.4528 -2.2063
H -0.9713 -3.8108 0.7365
C -0.6590 2.5170 -1.6799
H -1.2272 1.6232 -1.9346
C -0.8486 3.6211 0.5480
O -0.4145 0.2503 0.1388
H -1.1970 3.3896 -2.0419
O 1.2075 -0.8978 1.2104
H -1.3555 4.4684 0.1078

Rotational constants (GHz): 2.685, 0.438, 0.405

C=C(C)COC(=O)OCCO, C7H12O4

23
C=C(C)COC(=O)OCCO
H -2.3962 1.9574 3.1823
C 2.8640 -1.5981 -1.8917
H 3.8075 -0.0595 -0.7195
H 3.8810 -1.8216 -2.2126
C 2.8677 -0.2281 -1.2368
O 0.2076 -0.0930 -1.6925
C -1.5383 0.3303 0.2374
H -1.8465 2.7018 1.6736
H -1.8782 -0.5965 -0.2190
H 2.7127 0.5492 -1.9838
H 2.5843 -2.3414 -1.1367
H -0.7439 1.7014 2.6020
H 1.2226 -1.2558 -2.8368
C -1.7843 1.8076 2.2963
O 2.0587 -1.6895 -3.0427
H -3.7670 0.0013 2.8474
O -0.1226 0.2334 0.5104
C -3.2185 -0.2012 1.9383
C 0.6245 0.0105 -0.5616
O 1.8907 -0.0797 -0.1824
H -1.6903 1.1454 -0.4713
C -2.2316 0.5989 1.5338
H -3.5041 -1.0728 1.3658

Rotational constants (GHz): 3.011, 0.450, 0.419

C=C(C)COC(=O)OCCc1ccccc1, C13H16O3

32
C=C(C)COC(=O)OCCc1ccccc1
C 2.4269 1.9810 0.7571
H -3.0590 -0.0148 -2.5764
H 2.1452 -1.2498 -0.9906
O -1.0400 0.4952 -1.4887
C 3.5113 0.0186 1.6149
C -4.2716 -2.1035 -0.0757
H 3.4958 -1.0415 1.8346
C -3.9573 -0.8317 -0.8033
H 1.5630 2.4507 0.3037
H -3.3578 -2.6580 0.1380
H 0.2797 0.3678 0.7938
H -4.9031 -2.7507 -0.6868
C 4.6369 0.7742 1.9266
H 5.5304 2.7257 1.8992
H -3.6797 -1.6761 -2.7562
O 0.1525 -1.4051 -1.2087
H -4.7852 -1.9031 0.8615
H 3.5586 3.7993 0.8547
H 1.3466 0.2684 -1.4548
C -4.3233 0.3746 -0.3694
C 2.3940 0.6129 1.0305
C 1.1936 -0.2072 0.6465
O -1.8991 -1.5697 -1.8395
C 4.6582 2.1370 1.6534
C 1.2839 -0.6102 -0.8162
C 3.5496 2.7395 1.0673
H 5.4935 0.3005 2.3851
H -4.0534 1.2684 -0.9138
C -3.1913 -0.9736 -2.0836
H -4.8915 0.4923 0.5433
H 1.1338 -1.1069 1.2594
C -0.9412 -0.7043 -1.5059

Rotational constants (GHz): 1.359, 0.192, 0.187

C=C(C)COC(=O)OCNC(C)=O, C8H13NO4

26
C=C(C)COC(=O)OCNC(C)=O
H -2.7598 3.4443 1.6016
H -0.7326 2.1422 -1.9434
C -2.2791 2.5841 1.1424
C 0.6548 0.3111 -0.6508
N 1.7010 -2.3500 -0.2085
H 2.7648 -0.9429 -1.2756
C -1.0957 1.8128 -0.9723
H 0.4383 -4.5645 1.8189
H 0.0393 -4.2683 0.1098
H 1.4614 -5.2248 0.5470
C -1.9364 4.1093 -0.8018
H -1.5500 4.3128 -1.7908
H -1.7626 0.9622 -1.1188
H -2.4632 4.9069 -0.2971
O 0.3730 -0.2832 -1.6640
H -1.4598 2.2568 1.7813
O 1.6519 0.0024 0.1755
C 1.7272 -3.1516 0.9050
O 0.0235 1.3746 -0.1722
C 2.4274 -1.1329 -0.2617
H 3.2494 -1.1849 0.4409
C -1.7750 2.9168 -0.2281
O 2.4421 -2.9171 1.8571
C 0.8464 -4.3724 0.8315
H 1.0137 -2.5094 -0.9231
H -3.0001 1.7657 1.0972

Rotational constants (GHz): 1.824, 0.303, 0.290